**Calculated reaction energies (gas phase, 298.15 K, ±4 kJ/mol)**

reaction: ΔH (kJ/mol)
CN(C)c1ccc2ccccc2n1 + O[N+](=O)[O-] -> CN(C)c1nc2ccccc2cc1[N+](=O)[O-] + O: -100.2
CN(C)c1ccc2ccccc2n1 + ClCl -> CN(C)c1ccc2cccc(Cl)c2n1 + Cl: -119.7